# Reaction energies (calculated, isolated molecules, 298.15 K, ±0.8 kcal/mol)

reaction                                                                                                            type                                                 ΔH (kcal/mol)
CC(C)c1ccc(CN)cn1 + nitric acid, O[N+](=O)[O-] -> CC(C)c1ccc(CN)c([N+](=O)[O-])n1 + water, O                        nitration of the aromatic ring with nitric acid      -29.0
CC(C)c1ccc(CN)cn1 + methane, C -> methylamine, CN + Cc1ccc(C(C)C)nc1                                                exchange of groups with methane                      4.2
C=CCC(=O)N(C)Cc1ccccc1 + nitric acid, O[N+](=O)[O-] -> C=CCC(=O)N(C)Cc1cccc([N+](=O)[O-])c1 + water, O              nitration of the aromatic ring with nitric acid      -30.9
C=CCC(=O)N(C)Cc1ccccc1 + chlorine, ClCl -> C=CCC(=O)N(CCl)Cc1ccccc1 + hydrogen chloride, Cl                         chlorination of a saturated carbon                   -31.3
CC(=O)OC(C)(C)CCc1ccccc1 + chlorine, ClCl -> CC(=O)OC(C)(C)C(Cl)Cc1ccccc1 + hydrogen chloride, Cl                   chlorination of a saturated carbon                   -28.7
CC(=O)OC(C)(C)CCc1ccccc1 + nitric acid, O[N+](=O)[O-] -> CC(=O)OC(C)(C)CCc1ccccc1[N+](=O)[O-] + water, O            nitration of the aromatic ring with nitric acid      -28.6
C#Cc1cccc(OCSC)c1 + hydrogen peroxide, OO -> C#Cc1cccc(OCS(C)=O)c1 + water, O                                       oxidation of the sulfur atom with hydrogen peroxide  -49.3
C#Cc1cccc(OCSC)c1 + hydrogen, [H][H] -> C=Cc1cccc(OCSC)c1                                                           hydrogenation of the C#C bond to C=C                 -41.1
CSc1nccc(CO)n1 + chlorine, ClCl -> CSc1ncc(Cl)c(CO)n1 + hydrogen chloride, Cl                                       chlorination of the aromatic ring                    -27.6
CSc1nccc(CO)n1 + nitric acid, O[N+](=O)[O-] -> CSc1nc(CO)cc([N+](=O)[O-])n1 + water, O                              nitration of the aromatic ring with nitric acid      -26.8
Clc1ccc(-c2ccncn2)cc1 + nitric acid, O[N+](=O)[O-] -> O=[N+]([O-])c1nccc(-c2ccc(Cl)cc2)n1 + water, O                nitration of the aromatic ring with nitric acid      -24.9
Clc1ccc(-c2ccncn2)cc1 + chlorine, ClCl -> Clc1ccc(-c2ncncc2Cl)cc1 + hydrogen chloride, Cl                           chlorination of the aromatic ring                    -25.4
CC(C)C1=CC(Cc2ccccc2)C1 + hydrogen bromide, Br -> CC(C)C1(Br)CC(Cc2ccccc2)C1                                        addition of hydrogen bromide to the C=C bond         -21.7
CC(C)C1=CC(Cc2ccccc2)C1 + methane, C -> CC1=CC(Cc2ccccc2)C1 + propane, CCC                                          exchange of groups with methane                      4.4
NCNc1c[nH]nn1 + chlorine, ClCl -> NC(Cl)Nc1c[nH]nn1 + hydrogen chloride, Cl                                         chlorination of a saturated carbon                   -34.5
NCNc1c[nH]nn1 + nitric acid, O[N+](=O)[O-] -> NCNc1nn[nH]c1[N+](=O)[O-] + water, O                                  nitration of the aromatic ring with nitric acid      -29.8
N#Cc1cnno1 + nitric acid, O[N+](=O)[O-] -> N#Cc1onnc1[N+](=O)[O-] + water, O                                        nitration of the aromatic ring with nitric acid      -15.8
N#Cc1cnno1 + chlorine, ClCl -> N#Cc1onnc1Cl + hydrogen chloride, Cl                                                 chlorination of the aromatic ring                    -23.0
N#CC(CCl)c1ccncc1 + chlorine, ClCl -> N#CC(c1ccncc1)C(Cl)Cl + hydrogen chloride, Cl                                 chlorination of a saturated carbon                   -24.9
N#CC(CCl)c1ccncc1 + water, O -> NC(=O)C(CCl)c1ccncc1                                                                addition of water to the C≡N bond                    -20.6
c1cc(-c2ccncc2)cc(-c2ccco2)c1 + nitric acid, O[N+](=O)[O-] -> O=[N+]([O-])c1cc(-c2cccc(-c3ccco3)c2)ccn1 + water, O  nitration of the aromatic ring with nitric acid      -29.0
c1cc(-c2ccncc2)cc(-c2ccco2)c1 + nitric acid, O[N+](=O)[O-] -> O=[N+]([O-])c1c(-c2ccncc2)cccc1-c1ccco1 + water, O    nitration of the aromatic ring with nitric acid      -22.7
C#CC(Cc1ccco1)N=O + nitric acid, O[N+](=O)[O-] -> C#CC(Cc1cc([N+](=O)[O-])co1)N=O + water, O                        nitration of the aromatic ring with nitric acid      -26.7
C#CC(Cc1ccco1)N=O + chlorine, ClCl -> C#CC(Cc1ccc(Cl)o1)N=O + hydrogen chloride, Cl                                 chlorination of the aromatic ring                    -26.4